Computed vibrations (isolated molecules, harmonic)

C=COCS(C)(=O)=O, C4H8O3S:

Vibrational wavenumbers, cm⁻¹: 39, 63, 132, 180, 195, 243, 311, 339, 364, 449, 502, 576, 692, 700, 796, 864, 886, 945, 959, 972, 1004, 1136, 1171, 1191, 1297, 1335, 1350, 1357, 1384, 1432, 1457, 1465, 1471, 1701, 3050, 3064, 3143, 3171, 3176, 3180, 3202, 3280
Zero-point energy: 77.5 kcal/mol
Entropy at 298.15 K (vibrations below 60 cm^-1 counted as 60): 397.2 J/(mol K)
Rotational constants (GHz): 3.690, 1.054, 1.043

C=COC[N+](=O)[O-], C3H5NO3:

Vibrational wavenumbers, cm⁻¹: 48, 116, 161, 316, 350, 467, 573, 621, 708, 729, 861, 906, 919, 985, 1101, 1127, 1250, 1300, 1361, 1380, 1403, 1447, 1501, 1637, 1689, 3096, 3176, 3180, 3235, 3273
Zero-point energy: 55.6 kcal/mol
Entropy at 298.15 K (vibrations below 60 cm^-1 counted as 60): 346.4 J/(mol K)
Rotational constants (GHz): 4.971, 1.989, 1.882

C=COC[Si](C)(C)C, C6H14OSi:

Vibrational wavenumbers, cm⁻¹: 56, 62, 89, 139, 156, 159, 183, 188, 195, 226, 266, 275, 318, 569, 628, 679, 683, 700, 710, 722, 730, 786, 824, 836, 867, 887, 891, 948, 991, 1027, 1233, 1241, 1289, 1290, 1296, 1314, 1356, 1442, 1457, 1461, 1462, 1467, 1471, 1478, 1482, 1677, 2985, 3028, 3030, 3030, 3030, 3110, 3111, 3112, 3113, 3118, 3119, 3181, 3202, 3276
Zero-point energy: 116.7 kcal/mol
Entropy at 298.15 K (vibrations below 60 cm^-1 counted as 60): 452.1 J/(mol K)
Rotational constants (GHz): 2.747, 0.866, 0.835

C=COCc1ccc(C#N)cc1, C10H9NO:

Vibrational wavenumbers, cm⁻¹: 33, 56, 111, 125, 170, 232, 260, 340, 355, 406, 426, 500, 548, 554, 619, 654, 703, 714, 737, 827, 841, 846, 859, 916, 975, 990, 995, 1034, 1042, 1066, 1129, 1196, 1214, 1224, 1248, 1299, 1316, 1336, 1356, 1397, 1440, 1450, 1503, 1548, 1615, 1662, 1682, 2280, 3035, 3100, 3177, 3180, 3201, 3210, 3212, 3215, 3274
Zero-point energy: 103.5 kcal/mol
Entropy at 298.15 K (vibrations below 60 cm^-1 counted as 60): 428.2 J/(mol K)
Rotational constants (GHz): 2.521, 0.468, 0.453

C=COCc1ccccc1, C9H10O:

Vibrational wavenumbers, cm⁻¹: 7, 63, 104, 231, 245, 284, 365, 409, 489, 556, 626, 638, 708, 714, 756, 831, 845, 860, 926, 978, 989, 991, 1007, 1019, 1027, 1033, 1051, 1108, 1174, 1198, 1243, 1245, 1261, 1331, 1351, 1360, 1416, 1450, 1490, 1517, 1537, 1636, 1659, 1679, 3008, 3057, 3174, 3182, 3182, 3191, 3200, 3207, 3209, 3276
Zero-point energy: 104.5 kcal/mol
Entropy at 298.15 K (vibrations below 60 cm^-1 counted as 60): 394.2 J/(mol K)
Rotational constants (GHz): 4.322, 0.663, 0.598